# Conformers, calculated (isolated molecules, atoms numbered as in the SMILES, hydrogens last, from a machine-learned potential, ±0.4 kJ/mol)

## CCOc1onnc1N(/C=C\NO)C(=O)c1c(C)cccc1O

| conformer | shape | relative energy (kJ/mol) |
| --- | --- | --- |
| 1 | C1-C2-O3-C4 -76°; C2-O3-C4-O5 -7°; N7-C8-N9-C10 -60°; C8-N9-C10-C11 147°; C10-C11-N12-O13 174°; hydrogen bond N12-H···O15 1.93 Å; hydrogen bond O23-H···O15 1.89 Å | 0.0 |
| 2 | C1-C2-O3-C4 -175°; C2-O3-C4-O5 -150°; N7-C8-N9-C10 53°; C8-N9-C10-C11 24°; C10-C11-N12-O13 46°; hydrogen bond O23-H···O15 1.88 Å | 23.4 |
| 3 | C1-C2-O3-C4 -179°; C2-O3-C4-O5 -5°; N7-C8-N9-C10 116°; C8-N9-C10-C11 -31°; C10-C11-N12-O13 -155° | 25.6 |

## FCc1ccc(Cc2ccccc2)o1

| conformer | shape | relative energy (kJ/mol) |
| --- | --- | --- |
| 1 | F1-C2-C3-C4 -104°; C5-C6-C7-C8 1°; C6-C7-C8-C9 87° | 0.0 |
| 2 | F1-C2-C3-C4 -103°; C5-C6-C7-C8 12°; C6-C7-C8-C9 -100° | 0.6 |
| 3 | F1-C2-C3-C4 104°; C5-C6-C7-C8 108°; C6-C7-C8-C9 -105° | 2.6 |
| 4 | F1-C2-C3-C4 101°; C5-C6-C7-C8 -107°; C6-C7-C8-C9 -177° | 3.4 |
| 5 | F1-C2-C3-C4 -2°; C5-C6-C7-C8 115°; C6-C7-C8-C9 107° | 9.0 |